Reaction enthalpies from bond strengths, computed (gas phase, 298.15 K, bond dissociation enthalpies in kJ/mol, machine-learned potential, ±2 kJ/mol)

C=CCCC(CC)CO + O -> C=CCCC(O)CO + CC
Broken: C-C in C=CCCC(CC)CO 362.3, O-H in O 496.4
Formed: C-O in C=CCCC(O)CO 411.5, C-H in CC 422.8
ΔH = 858.7 - 834.3 = 24.4 kJ/mol